Effects of one substituent (computed, isolated molecules, 298.15 K, from a machine-learned potential, ±0.5 kcal/mol)

Bond dissociation enthalpy

substituent	molecule	product	bond dissociation enthalpy (kcal/mol)
cyclopropyl	CP(C)c1ccc(C2CC2)cc1	CP(C)c1[c]cc(C2CC2)cc1 + [H]	111.2
H	CP(C)c1ccccc1	CP(C)c1[c]cccc1 + [H]	111.3
2-oxopropyl	CC(=O)Cc1ccc(P(C)C)cc1	CC(=O)Cc1c[c]c(P(C)C)cc1 + [H]	111.4
cyano	CP(C)c1ccc(C#N)cc1	CP(C)c1[c]cc(C#N)cc1 + [H]	111.9
nitro	CP(C)c1ccc([N+](=O)[O-])cc1	CP(C)c1[c]cc([N+](=O)[O-])cc1 + [H]	112.1

Hydrogenation of the C=O bond with [H][H]

substituent	molecule	product	reaction enthalpy (kcal/mol)
2-thienyl	NC(=O)C(C=O)Cc1cccs1	NC(=O)C(CO)Cc1cccs1	-19.6
silyl	NC(=O)C(C=O)C[SiH3]	NC(=O)C(CO)C[SiH3]	-19.4
H	CC(C=O)C(N)=O	CC(CO)C(N)=O	-19.0
fluoromethyl	NC(=O)C(C=O)CCF	NC(=O)C(CO)CCF	-18.8
2-hydroxyethyl	NC(=O)C(C=O)CCCO	NC(=O)C(CO)CCCO	-17.5

Proton affinity

substituent	molecule	product	proton affinity (kcal/mol)
chloromethyl	CP(C)CC(=O)NCCCl	CP(C)CC(=[OH+])NCCCl	217.4
H	CNC(=O)CP(C)C	CNC(=[OH+])CP(C)C	219.7
cyclobutyl	CP(C)CC(=O)NCC1CCC1	CP(C)CC(=[OH+])NCC1CCC1	221.8
allyl	C=CCCNC(=O)CP(C)C	C=CCCNC(=[OH+])CP(C)C	222.7
benzyl	CP(C)CC(=O)NCCc1ccccc1	CP(C)CC(=[OH+])NCCc1ccccc1	223.1